**Tautomeric equilibria, computed (gas phase, 298.15 K, ±0.5 kcal/mol)**

tautomer A: tautomer B, ΔH (A to B) (kcal/mol), ΔG (A to B) (kcal/mol)
COC(=O)C1CCC(S)C1: COC(O)=C1CCC(S)C1, 26.4, 25.5